## Proton affinities (computed, isolated molecules, 298.15 K, ±1.9 kJ/mol)

### C=CC1CC(=O)N(F)C1

ion formed: atom | proton affinity (kJ/mol)
C=CC1CC(=[OH+])N(F)C1: O | 858

### CC(=O)ONC(=O)O

CC(=O)ONC(O)=[OH+]: O | 824

### CSC=CC1CC1C

C[SH+]C=CC1CC1C: S | 857

### SCc1ccco1

[SH2+]Cc1ccco1: S | 799